Conformers of CNc1nc(CN)nn1C(=O)O, calculated (isolated molecules, atoms numbered as in the SMILES, hydrogens last, from a machine-learned potential, ±0.4 kJ/mol):

conformer: shape, relative energy (kJ/mol)
1: C1-N2-C3-N4 5°; N4-C5-C6-N7 54°; C5-C6-N7-H19 -172°; N8-N9-C10-O11 -179°; N9-C10-O12-H21 0°; hydrogen bond N2-H···O11 2.10 Å; hydrogen bond O12-H···N8 2.01 Å, 0.0
2: C1-N2-C3-N4 1°; N4-C5-C6-N7 171°; C5-C6-N7-H19 52°; N8-N9-C10-O11 -179°; N9-C10-O12-H21 1°; hydrogen bond N2-H···O11 2.10 Å; hydrogen bond O12-H···N8 2.01 Å, 2.8
3: C1-N2-C3-N4 5°; N4-C5-C6-N7 58°; C5-C6-N7-H19 -55°; N8-N9-C10-O11 -179°; N9-C10-O12-H21 -180°; hydrogen bond N2-H···O11 2.03 Å, 11.4
4: C1-N2-C3-N4 -8°; N4-C5-C6-N7 52°; C5-C6-N7-H19 -172°; N8-N9-C10-O11 178°; N9-C10-O12-H21 180°; hydrogen bond N2-H···O11 2.03 Å, 16.0
5: C1-N2-C3-N4 1°; N4-C5-C6-N7 164°; C5-C6-N7-H19 40°; N8-N9-C10-O11 180°; N9-C10-O12-H21 180°; hydrogen bond N2-H···O11 2.04 Å, 17.8